Calculated reaction energies (gas phase, 298.15 K, from a machine-learned potential, ±0.03 eV):

{"reaction": "CSC(N)C(=O)OCF + hydrogen peroxide (OO) -> CS(=O)C(N)C(=O)OCF + water (O)", "type": "oxidation of the sulfur atom with hydrogen peroxide", "reaction_enthalpy_ev": -2.212, "gibbs_energy_of_reaction_ev": -2.144, "log10_k": 36.2}
{"reaction": "CSC(N)C(=O)OCF + water (O) -> CSC(N)C(=O)O + OCF", "type": "hydrolysis of the C(=O)-O bond", "reaction_enthalpy_ev": 0.000, "gibbs_energy_of_reaction_ev": -0.058, "log10_k": 1.0}
{"reaction": "CSC(N)C(=O)OCF + methane (C) -> CSC(C)N + O=COCF", "type": "exchange of groups with methane", "reaction_enthalpy_ev": 0.351, "gibbs_energy_of_reaction_ev": 0.248, "log10_k": -4.2}
{"reaction": "CSC(N)C(=O)OCF + chlorine (ClCl) -> CSC(N)(Cl)C(=O)OCF + hydrogen chloride (Cl)", "type": "chlorination of a saturated carbon", "reaction_enthalpy_ev": -1.171, "gibbs_energy_of_reaction_ev": -1.135, "log10_k": 19.2}
{"reaction": "CC(C=[N+]=[N-])CCF + methane (C) -> diazomethane (C=[N+]=[N-]) + CC(C)CCF", "type": "exchange of groups with methane", "reaction_enthalpy_ev": 0.157, "gibbs_energy_of_reaction_ev": 0.095, "log10_k": -1.6}
{"reaction": "CC(C=[N+]=[N-])CCF + water (O) -> CC(CO)CCF + nitrogen (N#N)", "type": "exchange of diazo nitrogen for water", "reaction_enthalpy_ev": -2.495, "gibbs_energy_of_reaction_ev": -2.431, "log10_k": 41.1}
{"reaction": "CC(C=[N+]=[N-])CCF + chlorine (ClCl) -> CC(Cl)(C=[N+]=[N-])CCF + hydrogen chloride (Cl)", "type": "chlorination of a saturated carbon", "reaction_enthalpy_ev": -1.375, "gibbs_energy_of_reaction_ev": -1.328, "log10_k": 22.4}
{"reaction": "CC(C=[N+]=[N-])CCF + chlorine (ClCl) -> CC(C=[N+]=[N-])C(Cl)CF + hydrogen chloride (Cl)", "type": "chlorination of a saturated carbon", "reaction_enthalpy_ev": -1.304, "gibbs_energy_of_reaction_ev": -1.263, "log10_k": 21.3}
{"reaction": "C=CC=NSC + chlorine (ClCl) -> C=CC=NSCCl + hydrogen chloride (Cl)", "type": "chlorination of a saturated carbon", "reaction_enthalpy_ev": -1.143, "gibbs_energy_of_reaction_ev": -1.115, "log10_k": 18.8}
{"reaction": "C=CC=NSC + bromine (BrBr) -> CSN=CC(Br)CBr", "type": "addition of bromine to the C=C bond", "reaction_enthalpy_ev": -1.056, "gibbs_energy_of_reaction_ev": -0.578, "log10_k": 9.8}
{"reaction": "C=CC=NSC + methane (C) -> ethylene (C=C) + CC=NSC", "type": "exchange of groups with methane", "reaction_enthalpy_ev": 0.356, "gibbs_energy_of_reaction_ev": 0.304, "log10_k": -5.1}
{"reaction": "C=CC=NSC + hydrogen ([H][H]) -> CCC=NSC", "type": "hydrogenation of the C=C bond", "reaction_enthalpy_ev": -1.164, "gibbs_energy_of_reaction_ev": -0.803, "log10_k": 13.6}
{"reaction": "C#Cc1ccc(S)o1 + nitric acid (O[N+](=O)[O-]) -> C#Cc1cc([N+](=O)[O-])c(S)o1 + water (O)", "type": "nitration of the aromatic ring with nitric acid", "reaction_enthalpy_ev": -1.212, "gibbs_energy_of_reaction_ev": -1.129, "log10_k": 19.1}
{"reaction": "C#Cc1ccc(S)o1 + hydrogen ([H][H]) -> C=Cc1ccc(S)o1", "type": "hydrogenation of the C#C bond to C=C", "reaction_enthalpy_ev": -1.933, "gibbs_energy_of_reaction_ev": -1.543, "log10_k": 26.1}
{"reaction": "C#Cc1ccc(S)o1 + nitric acid (O[N+](=O)[O-]) -> C#Cc1oc(S)cc1[N+](=O)[O-] + water (O)", "type": "nitration of the aromatic ring with nitric acid", "reaction_enthalpy_ev": -1.062, "gibbs_energy_of_reaction_ev": -1.010, "log10_k": 17.1}
{"reaction": "C#Cc1ccc(S)o1 + chlorine (ClCl) -> C#Cc1oc(S)cc1Cl + hydrogen chloride (Cl)", "type": "chlorination of the aromatic ring", "reaction_enthalpy_ev": -1.120, "gibbs_energy_of_reaction_ev": -1.105, "log10_k": 18.7}
{"reaction": "CC1CC(S(C)(=O)=O)S1 + chlorine (ClCl) -> CC1SC(S(C)(=O)=O)C1Cl + hydrogen chloride (Cl)", "type": "chlorination of a saturated carbon", "reaction_enthalpy_ev": -1.248, "gibbs_energy_of_reaction_ev": -1.234, "log10_k": 20.9}
{"reaction": "CC1CC(S(C)(=O)=O)S1 + hydrogen peroxide (OO) -> CC1CC(S(C)(=O)=O)S1=O + water (O)", "type": "oxidation of the sulfur atom with hydrogen peroxide", "reaction_enthalpy_ev": -2.230, "gibbs_energy_of_reaction_ev": -2.193, "log10_k": 37.1}
{"reaction": "CC1CC(S(C)(=O)=O)S1 + chlorine (ClCl) -> CS(=O)(=O)C1CC(CCl)S1 + hydrogen chloride (Cl)", "type": "chlorination of a saturated carbon", "reaction_enthalpy_ev": -1.198, "gibbs_energy_of_reaction_ev": -1.178, "log10_k": 19.9}
{"reaction": "CC1C2C=CC=CC12 + hydrogen ([H][H]) -> CC1C2C=CCCC12", "type": "hydrogenation of the C=C bond", "reaction_enthalpy_ev": -0.936, "gibbs_energy_of_reaction_ev": -0.554, "log10_k": 9.4}
{"reaction": "CC1C2C=CC=CC12 + chlorine (ClCl) -> ClCC1C2C=CC=CC21 + hydrogen chloride (Cl)", "type": "chlorination of a saturated carbon", "reaction_enthalpy_ev": -1.244, "gibbs_energy_of_reaction_ev": -1.230, "log10_k": 20.8}
{"reaction": "CC1C2C=CC=CC12 + water (O) -> CC1C2C=CCC(O)C12", "type": "addition of water to the C=C bond", "reaction_enthalpy_ev": -0.165, "gibbs_energy_of_reaction_ev": 0.319, "log10_k": -5.4}
{"reaction": "CC1C2C=CC=CC12 + ethylene (C=C) -> CC1C2C3C=CC(CC3)C12", "type": "Diels-Alder reaction with ethylene", "reaction_enthalpy_ev": -1.104, "gibbs_energy_of_reaction_ev": -0.499, "log10_k": 8.4}
{"reaction": "O=C(O)CC=NCCl + methylamine (CN) -> CNC(=O)CC=NCCl + water (O)", "type": "condensation of the acid with methylamine", "reaction_enthalpy_ev": -0.310, "gibbs_energy_of_reaction_ev": -0.275, "log10_k": 4.7}
{"reaction": "O=C(O)CC=NCCl + methanol (CO) -> COC(=O)CC=NCCl + water (O)", "type": "esterification with methanol", "reaction_enthalpy_ev": -0.221, "gibbs_energy_of_reaction_ev": -0.165, "log10_k": 2.8}
{"reaction": "O=C(O)CC=NCCl + hydrogen ([H][H]) -> O=C(O)CCNCCl", "type": "hydrogenation of the C=N bond", "reaction_enthalpy_ev": -1.243, "gibbs_energy_of_reaction_ev": -0.836, "log10_k": 14.1}
{"reaction": "O=C(O)CC=NCCl + methane (C) -> CCC=NCCl + formic acid (O=CO)", "type": "exchange of groups with methane", "reaction_enthalpy_ev": 0.337, "gibbs_energy_of_reaction_ev": 0.259, "log10_k": -4.4}
{"reaction": "CC(=O)C=C(C)O + methanol (CO) -> COC(C)(O)C=C(C)O", "type": "addition of methanol to the carbonyl group", "reaction_enthalpy_ev": 0.057, "gibbs_energy_of_reaction_ev": 0.624, "log10_k": -10.6}
{"reaction": "CC(=O)C=C(C)O + water (O) -> CC(O)=CC(C)(O)O", "type": "hydration of the carbonyl group", "reaction_enthalpy_ev": 0.224, "gibbs_energy_of_reaction_ev": 0.733, "log10_k": -12.4}
{"reaction": "CC(=O)C=C(C)O + chlorine (ClCl) -> CC(O)=CC(=O)CCl + hydrogen chloride (Cl)", "type": "chlorination of a saturated carbon", "reaction_enthalpy_ev": -1.086, "gibbs_energy_of_reaction_ev": -1.050, "log10_k": 17.8}
{"reaction": "CC(=O)C=C(C)O + hydrogen bromide (Br) -> CC(=O)CC(C)(O)Br", "type": "addition of hydrogen bromide to the C=C bond", "reaction_enthalpy_ev": -0.260, "gibbs_energy_of_reaction_ev": 0.229, "log10_k": -3.9}